Computed positions (Å) and forces (eV/Å, ±0.009), distorted molecules. Atoms in the order of the SMILES, hydrogens last

## COC/C=C/c1ccco1

Energy above the relaxed shape: 0.346 eV

atom  x (Å)   y (Å)   z (Å)   Fx (eV/Å)  Fy (eV/Å)  Fz (eV/Å)
C1    -0.623  3.767   0.723   -0.196     -0.868     0.796
O2    -0.543  2.383   0.467   -0.457     0.076      -0.175
C3    0.773   1.967   0.239   -0.565     0.130      0.712
C4    0.819   0.505   0.036   -0.538     -0.332     -0.773
C5    -0.250  -0.320  -0.044  0.597      2.390      0.671
C6    -0.162  -1.700  -0.302  -1.467     -2.032     0.266
C7    -1.182  -2.658  -0.317  3.098      -0.724     -0.842
C8    -0.487  -3.922  -0.636  1.208      3.534      0.609
C9    0.853   -3.589  -0.723  -1.184     -1.693     -0.133
O10   1.064   -2.289  -0.510  -0.500     0.993      0.008
H11   -1.666  4.005   0.858   -0.220     0.061      0.181
H12   -0.049  4.006   1.618   -0.040     0.181      0.162
H13   -0.251  4.334   -0.088  0.527      0.669      -1.034
H14   1.369   2.207   1.111   0.390      0.128      0.503
H15   1.215   2.547   -0.565  0.143      -0.105     -0.588
H16   1.802   0.146   -0.162  0.617      -0.488     -0.057
H17   -1.211  0.162   0.172   0.220      -0.654     -0.285
H18   -2.222  -2.515  -0.194  -0.598     0.245      0.120
H19   -0.924  -4.841  -0.767  -0.733     -1.922     -0.251
H20   1.720   -4.213  -0.931  -0.301     0.409      0.109

Bond to hydrogen, length, relaxed length, force on H away from its neighbour:
C1–H11 1.078 1.086 0.249
C1–H12 1.090 1.093 0.152
C1–H13 1.057 1.095 1.337
C3–H14 1.083 1.099 0.648
C3–H15 1.085 1.099 0.438
C4–H16 1.065 1.082 0.745
C5–H17 1.097 1.081 -0.536
C7–H18 1.057 1.076 0.636
C8–H19 1.026 1.076 2.066
C9–H20 1.088 1.074 -0.495

## C=C[C@H](Br)C[C@H](C=C)C(C)(C)C

Energy above the relaxed shape: 0.456 eV

atom  x (Å)   y (Å)   z (Å)   Fx (eV/Å)  Fy (eV/Å)  Fz (eV/Å)
C1    -0.382  -3.185  1.822   -1.369     -0.747     -1.585
C2    0.653   -2.529  1.368   1.520      1.107      -0.249
C3    0.906   -2.232  -0.079  0.507      0.232      0.518
Br4   2.583   -3.183  -0.573  -0.222     -0.063     -0.016
C5    1.182   -0.744  -0.359  -3.511     -1.003     -2.115
C6    -0.151  0.097   -0.113  1.420      -0.763     0.998
C7    -1.215  -0.361  -1.044  0.901      0.160      0.207
C8    -2.345  -0.908  -0.646  -1.039     -0.139     -1.931
C9    0.126   1.616   -0.163  -0.100     -0.202     -0.419
C10   1.114   2.001   0.930   0.381      1.263      -0.227
C11   -1.182  2.349   0.064   -0.108     0.258      2.275
C12   0.658   2.026   -1.543  1.784      1.174      1.107
H13   -0.559  -3.383  2.823   -0.102     -0.179     1.727
H14   -1.125  -3.581  1.129   0.148      0.071      0.086
H15   1.388   -2.124  2.078   -0.181     -0.152     -0.371
H16   0.122   -2.662  -0.711  0.272      0.207      0.088
H17   1.966   -0.391  0.192   1.928      0.746      1.560
H18   1.449   -0.678  -1.425  -0.010     0.113      0.301
H19   -0.452  -0.148  0.932   -0.022     0.239      -0.576
H20   -0.962  -0.278  -2.085  -0.198     0.055      -0.445
H21   -3.100  -1.187  -1.395  0.365      -0.041     0.507
H22   -2.582  -1.026  0.365   -0.307     -0.152     1.378
H23   1.193   3.118   0.969   0.076      -0.822     -0.138
H24   0.790   1.712   1.921   -0.211     -0.331     0.202
H25   2.118   1.603   0.758   -0.180     0.092      0.021
H26   -1.904  2.139   -0.696  -0.457     -0.056     -0.434
H27   -1.614  2.033   1.076   0.376      0.343      -1.317
H28   -1.010  3.436   0.146   -0.083     -0.373     -0.220
H29   -0.045  1.811   -2.313  -0.378     -0.256     -0.716
H30   1.664   1.581   -1.735  -0.901     0.134      -0.091
H31   0.842   3.136   -1.527  -0.297     -0.917     -0.124

Bond to hydrogen, length, relaxed length, force on H away from its neighbour:
C1–H13 1.036 1.080 1.721
C1–H14 1.090 1.082 -0.181
C2–H15 1.099 1.085 -0.417
C3–H16 1.095 1.086 -0.327
C5–H17 1.021 1.090 2.580
C5–H18 1.101 1.090 -0.287
C6–H19 1.115 1.095 -0.587
C7–H20 1.075 1.087 0.389
C8–H21 1.099 1.081 -0.586
C8–H22 1.045 1.081 1.420
C10–H23 1.120 1.090 -0.819
C10–H24 1.082 1.091 0.337
C10–H25 1.094 1.089 -0.202
C11–H26 1.069 1.089 0.628
C11–H27 1.145 1.092 -1.401
C11–H28 1.104 1.091 -0.397
C12–H29 1.065 1.089 0.819
C12–H30 1.117 1.089 -0.849
C12–H31 1.125 1.092 -0.955

## C=C[C@@H](C[C@@H](C=C)C(F)(F)F)S(C)(=O)=O

Energy above the relaxed shape: 1.290 eV

atom  x (Å)   y (Å)   z (Å)   Fx (eV/Å)  Fy (eV/Å)  Fz (eV/Å)
C1    2.554   -0.912  1.528   3.096      -0.062     0.605
C2    1.326   -1.246  1.614   -4.208     -0.680     -1.140
C3    0.190   -0.683  0.712   -1.363     -0.122     2.400
C4    0.514   0.590   -0.069  1.974      -1.645     2.149
C5    -0.635  1.337   -0.525  -2.517     1.994      -1.488
C6    -1.550  1.861   0.570   5.761      2.643      0.818
C7    -2.696  1.416   0.843   -4.184     -1.878     -0.475
C8    -0.147  2.511   -1.363  0.323      2.460      1.334
F9    -1.138  3.295   -1.869  0.806      -0.978     0.488
F10   0.600   2.092   -2.347  0.446      -0.091     -0.913
F11   0.684   3.435   -0.619  -1.534     -1.840     -1.070
S12   -0.638  -1.991  -0.235  5.366      -2.130     3.638
C13   0.646   -2.520  -1.281  -0.175     -1.445     -2.121
O14   -0.877  -3.082  0.663   -0.495     0.229      0.010
O15   -1.621  -1.408  -0.978  -4.345     2.065      -2.971
H16   3.317   -1.419  2.102   -0.056     0.128      0.177
H17   2.878   -0.151  0.901   0.636      1.188      -1.124
H18   1.026   -2.022  2.284   -0.314     -0.367     0.203
H19   -0.686  -0.458  1.433   1.164      -0.165     -0.923
H20   1.116   1.187   0.627   -0.149     0.128      -0.090
H21   1.197   0.312   -0.840  0.348      0.040      -0.899
H22   -1.224  0.733   -1.248  0.180      0.400      0.486
H23   -1.068  2.628   1.289   -0.634     -1.177     -1.348
H24   -3.325  1.763   1.615   -0.307     0.394      0.841
H25   -3.150  0.719   0.158   -0.172     -0.410     0.016
H26   0.910   -1.736  -1.989  0.026      0.102      0.120
H27   0.237   -3.384  -1.914  0.440      1.142      1.013
H28   1.523   -2.871  -0.749  -0.115     0.077      0.265

Bond to hydrogen, length, relaxed length, force on H away from its neighbour:
C1–H16 1.081 1.079 -0.006
C1–H17 1.038 1.082 1.749
C2–H18 1.068 1.082 0.482
C3–H19 1.157 1.096 -1.489
C4–H20 1.097 1.092 -0.069
C4–H21 1.067 1.091 0.862
C5–H22 1.111 1.088 -0.629
C6–H23 1.157 1.085 -1.883
C7–H24 1.055 1.079 0.928
C7–H25 1.078 1.082 0.327
C13–H26 1.089 1.087 0.002
C13–H27 1.147 1.087 -1.577
C13–H28 1.084 1.086 0.012

## Nc1ccc([C@H]2C[C@@H]2Oc2ccccc2)cc1

Energy above the relaxed shape: 4.862 eV

atom  x (Å)   y (Å)   z (Å)   Fx (eV/Å)  Fy (eV/Å)  Fz (eV/Å)
N1    1.669   -0.682  -4.832  -2.576     1.732      -0.774
C2    1.450   -0.081  -3.613  -1.042     0.717      3.121
C3    2.098   -0.701  -2.450  -4.028     6.204      -2.149
C4    1.968   0.066   -1.319  -2.066     -1.162     4.404
C5    0.799   0.948   -1.070  2.404      -0.752     1.761
C6    0.506   1.430   0.360   0.478      -1.709     -2.741
C7    -0.091  2.705   0.564   0.393      2.429      6.914
C8    -0.954  1.517   0.882   2.171      0.241      -1.549
O9    -1.135  1.194   2.204   -0.700     -0.635     0.353
C10   -1.220  -0.162  2.503   -0.571     2.190      3.455
C11   -1.023  -1.129  1.616   1.507      0.473      -5.506
C12   -1.180  -2.417  1.903   -0.627     -3.691     4.206
C13   -1.522  -2.830  3.271   -0.030     0.980      -3.545
C14   -1.822  -1.789  4.129   1.753      0.249      -0.330
C15   -1.523  -0.458  3.898   0.228      -1.839     -5.939
C16   0.082   1.395   -2.148  0.583      0.175      0.982
C17   0.438   1.049   -3.376  6.708      -6.428     1.075
H18   2.504   -1.115  -4.977  2.687      -1.616     0.268
H19   1.569   -0.076  -5.622  -0.598     0.374      -0.289
H20   2.854   -1.296  -2.627  3.538      -3.394     -0.513
H21   2.490   -0.391  -0.346  -0.965     1.459      -2.031
H22   1.287   1.151   1.013   0.356      -0.408     0.977
H23   -0.436  3.327   -0.136  -0.940     2.006      -2.983
H24   0.234   3.424   1.586   -0.772     -2.394     -3.007
H25   -1.647  1.325   0.046   -0.322     -0.421     1.154
H26   -0.663  -0.954  0.520   -0.837     0.238      2.156
H27   -0.942  -3.174  1.209   0.137      -0.606     -0.830
H28   -1.621  -3.882  3.572   0.032      0.695      -0.239
H29   -1.913  -2.153  5.064   -1.041     -0.470     3.396
H30   -1.637  0.437   4.337   -0.674     2.319      2.911
H31   -0.694  2.087   -2.159  -1.423     1.129      0.914
H32   -0.047  1.177   -4.181  -3.761     1.916      -5.622

Bond to hydrogen, length, relaxed length, force on H away from its neighbour:
N1–H18 0.952 1.007 3.052
N1–H19 1.001 1.007 0.514
C3–H20 0.978 1.082 4.892
C4–H21 1.195 1.083 -2.633
C6–H22 1.056 1.081 0.976
C7–H23 0.998 1.079 3.668
C7–H24 1.291 1.079 -3.908
C8–H25 1.103 1.085 -0.599
C11–H26 1.167 1.080 -2.248
C12–H27 1.054 1.080 1.012
C13–H28 1.099 1.080 -0.734
C14–H29 1.007 1.081 3.416
C15–H30 1.003 1.081 3.419
C16–H31 1.040 1.082 1.804
C17–H32 0.948 1.082 6.953